# Proton affinities, calculated (gas phase, 298.15 K, machine-learned potential, ±2 kJ/mol)

## CSCOCCc1cncc2cnccc12

ion formed: atom | proton affinity (kJ/mol)
- CSCOCCc1c[nH+]cc2cnccc12: N | 947
- CSCOCCc1cncc2c[nH+]ccc12: N | 943
- C[SH+]COCCc1cncc2cnccc12: S | 848
- CSC[OH+]CCc1cncc2cnccc12: O | 821

## OCC1CCC(Cl)C1

- [OH2+]CC1CCC(Cl)C1: O | 833

## CC(=O)c1ccncc1Br

- CC(=O)c1cc[nH+]cc1Br: N | 902
- CC(=[OH+])c1ccncc1Br: O | 831

## CC(=O)NCCC(C)S(C)(=O)=O

- CC(=[OH+])NCCC(C)S(C)(=O)=O: O | 939

## CCn1nnc(O)n1

- CCn1n[nH+]c(O)n1: N | 880
- CCn1nnc(O)[nH+]1: N | 825
- CCn1nc(O)n[nH+]1: N | 816
- CCn1nnc([OH2+])n1: O | 676

## CS(=O)(=O)C1CCCC([N+](=O)[O-])C1

- CS(=O)(=[OH+])C1CCCC([N+](=O)[O-])C1: O | 810